## Conformers of C[C@@]1(B(O)O)CO[C@@H](Cc2ncco2)N[C@H]1/C=N/c1c[nH]nn1 (calculated, isolated molecules, atoms numbered as in the SMILES, hydrogens last, ±0.1 kcal/mol)

| conformer | shape | ΔE (kcal/mol) |
| --- | --- | --- |
| 1 | C1-C2-B3-O4 7°; C2-B3-O4-H27 -3°; C2-B3-O5-H28 -180°; O7-C8-C9-C10 -61°; C8-C9-C10-N11 122°; C1 on C2 axial; B3 on C2 equatorial; C9 on C8 equatorial; C17 on C16 equatorial | 0.00 |
| 2 | C1-C2-B3-O4 7°; C2-B3-O4-H27 -3°; C2-B3-O5-H28 -179°; O7-C8-C9-C10 73°; C8-C9-C10-N11 -90°; C1 on C2 axial; B3 on C2 equatorial; C9 on C8 equatorial; C17 on C16 equatorial | 0.91 |
| 3 | C1-C2-B3-O4 67°; C2-B3-O4-H27 -1°; C2-B3-O5-H28 9°; O7-C8-C9-C10 -174°; C8-C9-C10-N11 -17°; C1 on C2 axial; B3 on C2 equatorial; C9 on C8 equatorial; C17 on C16 equatorial; hydrogen bond O5-H···N18 1.90 Å; hydrogen bond N15-H···N11 2.21 Å | 0.96 |
| 4 | C1-C2-B3-O4 15°; C2-B3-O4-H27 -179°; C2-B3-O5-H28 178°; O7-C8-C9-C10 -174°; C8-C9-C10-N11 -17°; C1 on C2 axial; B3 on C2 equatorial; C9 on C8 equatorial; C17 on C16 equatorial; hydrogen bond N15-H···N11 2.21 Å | 2.37 |
| 5 | C1-C2-B3-O4 17°; C2-B3-O4-H27 176°; C2-B3-O5-H28 -179°; O7-C8-C9-C10 -61°; C8-C9-C10-N11 128°; C1 on C2 axial; B3 on C2 equatorial; C9 on C8 equatorial; C17 on C16 equatorial | 3.32 |